Calculated electron affinities of radicals (gas phase, 298.15 K, from a machine-learned potential, ±0.5 kcal/mol)

radical                              anion                                 electron affinity (kcal/mol)
O=C1[N]C(CF)C1C(F)F                  O=C1[N-]C(CF)C1C(F)F                  79.4
O=C1NC(CF)[C]1C(F)F                  O=C1NC(CF)[C-]1C(F)F                  64.3
[CH2]C(=O)Oc1ccc2nc(C(=O)O)[nH]c2c1  [CH2-]C(=O)Oc1ccc2nc(C(=O)O)[nH]c2c1  58.9
CC(=O)Oc1ccc2nc(C([O])=O)[nH]c2c1    CC(=O)Oc1ccc2nc(C(=O)[O-])[nH]c2c1    96.6
CC(=O)Oc1ccc2c(c1)[N]C(C(=O)O)=N2    CC(=O)Oc1ccc2nc(C(=O)O)[n-]c2c1       93.0
COC(=O)[CH]CP(C)(C)=O                COC(=O)[CH-]CP(C)(C)=O                48.4
[CH2]C(=O)Nc1ccccc1S                 [CH2-]C(=O)Nc1ccccc1S                 47.0
CC(=O)[N]c1ccccc1S                   CC(=O)[N-]c1ccccc1S                   66.4
CC(=O)Nc1ccccc1[S]                   CC(=O)Nc1ccccc1[S-]                   63.6
[O]B(O)C1CCC(CCO)C1B(O)O             [O-]B(O)C1CCC(CCO)C1B(O)O             77.4
[O]B(O)C1C(CCO)CCC1B(O)O             [O-]B(O)C1C(CCO)CCC1B(O)O             84.0
CSc1nc([N]C(C)=O)c[nH]1              CSc1nc([N-]C(C)=O)c[nH]1              54.9
[CH2]C(=O)Nc1c[nH]c(SC)n1            [CH2-]C(=O)Nc1c[nH]c(SC)n1            39.1
CSC1=NC(NC(C)=O)=C[N]1               CSc1nc(NC(C)=O)c[n-]1                 56.3